Calculated geometry and vibrations (isolated molecules, Å, at the energy minimum)

**C[Si](C)(C)[C@H]1CCSC[C@H]1[N+](=O)[O-], C8H17NO2SSi**

Vibrational wavenumbers, cm⁻¹: 39, 56, 92, 103, 115, 140, 162, 172, 181, 183, 194, 208, 229, 277, 277, 300, 348, 390, 430, 500, 557, 620, 636, 680, 684, 699, 700, 707, 718, 767, 780, 789, 856, 860, 864, 871, 881, 914, 983, 1004, 1021, 1050, 1099, 1154, 1215, 1221, 1244, 1281, 1288, 1290, 1297, 1315, 1323, 1351, 1366, 1389, 1406, 1458, 1458, 1461, 1464, 1470, 1470, 1475, 1481, 1486, 1608, 2976, 3022, 3022, 3026, 3032, 3034, 3053, 3064, 3092, 3101, 3103, 3105, 3108, 3109, 3116, 3139, 3141
Zero-point energy: 648.1 kJ/mol
Entropy at 298.15 K (vibrations below 60 cm^-1 counted as 60): 525.2 J/(mol K)
Rotational constants (GHz): 0.939, 0.481, 0.395

30
C[Si](C)(C)[C@H]1CCSC[C@H]1[N+](=O)[O-] C8H17NO2SSi
H 1.3806 0.0046 -1.7133
C -0.1089 -1.2324 -2.6135
H 1.7120 0.1290 3.3696
H -3.0107 -2.2722 -0.6340
C -1.9636 -2.0430 -0.8262
Si 0.6491 0.6493 1.1848
C -1.4723 -0.9292 0.0869
C 2.0252 1.7057 0.4881
O -0.1441 1.4757 -3.1850
C -0.0059 -0.5419 -0.1532
H -1.0999 2.4135 1.2427
H -0.2646 2.2583 2.7933
H 1.6666 2.3965 -0.2755
H 2.1925 -1.0491 2.1493
S -1.8748 -1.5796 -2.5701
H -1.3847 -2.9570 -0.6741
H 0.4513 -2.1440 -2.4008
H 2.4722 2.3017 1.2856
O -0.8606 1.8243 -1.1746
N -0.2947 1.1497 -2.0205
H -1.4999 1.0912 2.3416
C -0.6839 1.7020 1.9526
H -1.5789 -1.2596 1.1246
H 0.5949 -1.4494 0.0063
C 0.3095 -0.1756 -1.5994
H -2.1102 -0.0540 -0.0381
H 0.1272 -0.9047 -3.6223
H 0.5999 -1.1505 2.8982
C 1.3547 -0.4571 2.5216
H 2.8220 1.0976 0.0556

**C[Si](C)(C)[C@H]1CCSC[C@@H]1[N+](=O)[O-], C8H17NO2SSi**

Vibrational wavenumbers, cm⁻¹: 44, 60, 75, 114, 123, 150, 162, 170, 181, 188, 201, 211, 233, 259, 277, 296, 312, 341, 403, 450, 507, 627, 683, 686, 696, 702, 704, 724, 744, 770, 784, 817, 832, 865, 868, 872, 897, 921, 985, 1003, 1038, 1071, 1123, 1141, 1161, 1241, 1253, 1273, 1289, 1293, 1301, 1303, 1326, 1342, 1376, 1378, 1404, 1456, 1462, 1463, 1467, 1471, 1473, 1476, 1480, 1486, 1602, 3007, 3026, 3027, 3028, 3030, 3040, 3058, 3080, 3105, 3107, 3108, 3108, 3108, 3114, 3116, 3123, 3127
Zero-point energy: 648.3 kJ/mol
Entropy at 298.15 K (vibrations below 60 cm^-1 counted as 60): 527.7 J/(mol K)
Rotational constants (GHz): 0.814, 0.511, 0.376

30
C[Si](C)(C)[C@H]1CCSC[C@@H]1[N+](=O)[O-] C8H17NO2SSi
H -0.9008 0.6627 3.0047
H -2.3849 1.0555 -1.7015
Si -0.1584 -0.0005 -1.4439
H -0.7548 -1.9714 2.6239
H -1.1291 2.2926 -1.6747
C -0.2628 -0.2387 0.4473
H -1.3718 1.3164 -3.1200
H 0.5454 1.6466 3.2822
C 1.5880 0.4882 -1.8896
C 0.2942 -1.8838 2.3342
H 1.4759 -1.5306 0.5850
O 0.3371 3.0588 0.3113
C -0.5969 -1.6297 -2.2500
N -0.3450 2.2021 0.8565
H -0.6595 -1.4965 -3.3313
H 2.3180 -0.2298 -1.5119
H 1.8358 1.4713 -1.4870
C 0.1564 0.7704 2.7641
H 1.7037 0.5351 -2.9735
H 1.3802 1.0722 1.0155
C -1.3712 1.2911 -2.0284
C 0.4160 -1.5584 0.8525
S 1.0859 -0.6430 3.3770
H -1.5663 -1.9967 -1.9082
H 0.7884 -2.8262 2.5664
H -1.3247 -0.3038 0.7155
C 0.3309 0.9173 1.2577
H -0.0371 -2.3733 0.2851
H 0.1457 -2.4037 -2.0560
O -1.5384 2.3058 1.0968

**C[Si](C)(C)[C@H]1CCSO[C@@H](/C=C\NS(=O)(=O)c2cn[nH]n2)C1, C12H22N4O3S2Si**

Vibrational wavenumbers, cm⁻¹: 14, 22, 28, 41, 47, 59, 76, 92, 116, 140, 143, 152, 161, 164, 164, 177, 193, 199, 204, 214, 240, 273, 283, 305, 337, 342, 356, 384, 398, 414, 452, 471, 492, 542, 578, 605, 622, 634, 677, 678, 689, 696, 698, 701, 713, 718, 725, 730, 740, 765, 779, 823, 855, 859, 868, 886, 888, 906, 948, 958, 980, 986, 1002, 1015, 1044, 1062, 1083, 1106, 1134, 1142, 1152, 1193, 1199, 1219, 1240, 1242, 1266, 1282, 1289, 1289, 1297, 1307, 1317, 1333, 1343, 1362, 1376, 1382, 1391, 1398, 1426, 1444, 1450, 1459, 1460, 1460, 1470, 1472, 1477, 1479, 1480, 1490, 1531, 1711, 2991, 3016, 3021, 3024, 3026, 3027, 3027, 3033, 3060, 3071, 3092, 3106, 3108, 3108, 3109, 3112, 3113, 3185, 3225, 3295, 3513, 3671
Zero-point energy: 918.7 kJ/mol
Entropy at 298.15 K (vibrations below 60 cm^-1 counted as 60): 698.3 J/(mol K)
Rotational constants (GHz): 0.494, 0.110, 0.100

44
C[Si](C)(C)[C@H]1CCSO[C@@H](/C=C\NS(=O)(=O)c2cn[nH]n2)C1 C12H22N4O3S2Si
N 0.6942 1.1656 -3.5456
O 1.5730 0.4327 -5.7236
H 1.6722 1.5974 1.6280
C -1.1249 -0.3992 0.2055
C 1.6726 0.5161 1.4846
C 0.4768 -0.1321 2.1707
C -0.7352 0.4799 -0.9759
H -1.3532 -2.4776 3.4222
H -0.5773 -1.3423 0.1418
C 4.3668 0.6699 -3.1110
H -2.8508 0.3469 5.1093
H -0.9597 1.3227 1.4956
O 2.4746 2.4764 -4.6061
H -3.9207 1.3836 1.9146
O 0.5257 1.1638 -0.7746
S 1.8018 0.2193 -0.2805
H -1.1067 0.2006 4.9342
S 1.9715 1.1470 -4.5627
C 3.1926 0.2151 -3.7235
C -3.9221 0.3064 2.0894
C -0.9011 0.2302 1.5917
H -4.1684 -0.1847 1.1473
H 0.5222 0.1577 3.2247
C -0.7420 -0.3033 -2.2564
H -3.1001 -2.4384 3.6422
H -2.4225 -2.6269 2.0276
H 4.3338 -2.3119 -2.5005
H 0.5942 -1.2187 2.1387
C -2.0127 0.5556 4.4423
Si -2.2817 -0.2636 2.7833
H -2.1778 -0.6498 0.0426
H -0.1225 -0.6199 -4.2518
N 3.0666 -1.0965 -3.5181
H 4.7792 1.6604 -3.0708
N 4.9616 -0.3729 -2.5371
C -2.2878 -2.1223 2.9858
C -0.0802 0.0081 -3.3747
H -1.9356 1.6393 4.3386
N 4.1416 -1.3763 -2.8122
H -1.4340 1.3202 -1.0345
H -4.7282 0.0875 2.7916
H 2.6103 0.1267 1.8908
H 0.8587 1.7080 -2.7043
H -1.3450 -1.2008 -2.2791